## Tautomers, calculated (isolated molecules, 298.15 K, from a machine-learned potential, ±0.5 kcal/mol)

tautomer A	tautomer B	ΔH (A to B) (kcal/mol)	ΔG (A to B) (kcal/mol)
C#CC=C(O)N(C)CCN	C#CCC(=O)N(C)CCN	-14.6	-15.0
C=C(O)ON1CCCCC1	CC(=O)ON1CCCCC1	-22.3	-23.0
OCC(CC=C(O)O)c1ccncc1	O=C(O)CCC(CO)c1ccncc1	-22.5	-22.6
C=CCNS(=O)(=O)CC(=N)O	C=CCNS(=O)(=O)CC(N)=O	-14.4	-14.3
C=CCNS(=O)(=O)C=C(N)O	C=CCNS(=O)(=O)CC(N)=O	-14.0	-14.4